# Geometry and vibrations, calculated (gas phase, Å, at the energy minimum)

## O=C(Nc1ccnnc1)Nc1cn[nH]c1, C8H8N6O

Frequencies (harmonic, cm-1): 26, 32, 56, 65, 78, 169, 225, 278, 338, 383, 388, 426, 446, 508, 524, 536, 564, 649, 674, 701, 731, 758, 760, 809, 841, 876, 887, 912, 922, 939, 993, 1000, 1019, 1035, 1066, 1077, 1111, 1162, 1200, 1234, 1290, 1316, 1334, 1342, 1378, 1392, 1415, 1457, 1485, 1510, 1564, 1619, 1623, 1634, 1782, 3154, 3193, 3256, 3261, 3273, 3608, 3634, 3680
Zero-point energy: 452 kJ/mol
Entropy at 298.15 K (vibrations below 60 cm^-1 counted as 60): 471.6 J/(mol K)
Rotational constants (GHz): 1.310, 0.318, 0.270

23
C8H8N6O
O 1.67 0.27 -1.96
C 1.16 -0.19 -0.96
N -0.01 0.28 -0.39
C -0.79 1.33 -0.87
C -0.52 2.11 -1.98
C -1.45 3.11 -2.27
N -2.55 3.36 -1.56
N -2.80 2.61 -0.49
C -1.96 1.64 -0.16
N 1.69 -1.27 -0.29
C 1.26 -1.76 0.96
C 1.56 -1.26 2.24
N 0.97 -1.98 3.19
N 0.30 -2.93 2.52
C 0.44 -2.84 1.18
H -0.34 -0.18 0.44
H 0.36 1.95 -2.59
H -1.30 3.75 -3.12
H -2.23 1.08 0.72
H 2.59 -1.54 -0.65
H 2.18 -0.42 2.51
H -0.23 -3.61 3.04
H -0.03 -3.53 0.50

## O=C(Nc1ccnnc1)Nc1ncncn1, C8H7N7O

Frequencies (harmonic, cm-1): 35, 47, 82, 88, 101, 205, 207, 242, 270, 344, 363, 387, 418, 529, 547, 556, 656, 671, 695, 701, 738, 750, 759, 772, 837, 877, 896, 927, 930, 991, 1000, 1000, 1013, 1050, 1052, 1069, 1115, 1167, 1198, 1198, 1253, 1306, 1315, 1337, 1373, 1392, 1425, 1442, 1485, 1538, 1587, 1616, 1618, 1635, 1655, 1790, 3164, 3194, 3196, 3199, 3260, 3432, 3615
Zero-point energy: 438 kJ/mol
Entropy at 298.15 K (vibrations below 60 cm^-1 counted as 60): 468.9 J/(mol K)
Rotational constants (GHz): 1.416, 0.263, 0.222

23
C8H7N7O
O -1.76 -1.27 1.39
C -0.99 -0.45 0.95
N -0.19 -0.60 -0.13
C -0.11 -1.73 -0.94
C -0.83 -2.90 -0.78
C -0.58 -3.90 -1.72
N 0.26 -3.81 -2.74
N 0.95 -2.67 -2.89
C 0.77 -1.68 -2.03
N -0.90 0.80 1.60
C -0.14 1.90 1.36
N 0.71 1.93 0.32
C 1.39 3.06 0.20
N 1.30 4.12 0.99
C 0.42 3.98 1.98
N -0.32 2.91 2.22
H 0.40 0.20 -0.37
H -1.53 -3.04 0.03
H -1.11 -4.85 -1.66
H 1.36 -0.79 -2.22
H -1.50 0.86 2.40
H 2.09 3.12 -0.63
H 0.30 4.81 2.66

## O=C(Nc1ccnnc1)c1ccnc2ccnnc12, C12H8N6O

Frequencies (harmonic, cm-1): 33, 41, 76, 80, 112, 178, 208, 211, 251, 255, 355, 376, 387, 398, 475, 482, 514, 527, 548, 551, 619, 668, 678, 687, 759, 759, 819, 830, 842, 852, 871, 879, 887, 914, 916, 934, 1000, 1002, 1006, 1013, 1036, 1066, 1070, 1074, 1114, 1147, 1196, 1198, 1210, 1281, 1300, 1311, 1328, 1346, 1388, 1399, 1421, 1455, 1484, 1525, 1586, 1603, 1615, 1623, 1636, 1656, 1742, 3166, 3177, 3192, 3209, 3217, 3223, 3262, 3340
Zero-point energy: 512 kJ/mol
Entropy at 298.15 K (vibrations below 60 cm^-1 counted as 60): 495.8 J/(mol K)
Rotational constants (GHz): 0.869, 0.217, 0.174

27
C12H8N6O
O 0.24 -1.36 -2.02
C 0.12 -0.69 -1.01
N -0.61 0.45 -0.92
C -1.34 1.05 -1.94
C -1.46 0.59 -3.24
C -2.25 1.36 -4.09
N -2.87 2.49 -3.75
N -2.75 2.93 -2.50
C -2.01 2.24 -1.63
C 0.83 -1.13 0.25
C 1.56 -2.28 0.17
C 2.26 -2.77 1.30
N 2.27 -2.19 2.48
C 1.54 -1.04 2.59
C 1.50 -0.37 3.82
C 0.75 0.78 3.89
N 0.07 1.29 2.84
N 0.10 0.68 1.69
C 0.81 -0.47 1.53
H -0.60 0.90 -0.00
H -0.98 -0.31 -3.57
H -2.39 1.06 -5.12
H -1.96 2.66 -0.64
H 1.60 -2.80 -0.77
H 2.84 -3.68 1.21
H 2.04 -0.77 4.66
H 0.67 1.35 4.80

## O=C(Nc1ccnnc1)c1ccsc1, C9H7N3OS

Frequencies (harmonic, cm-1): 27, 42, 68, 92, 173, 212, 247, 270, 344, 387, 462, 479, 522, 531, 579, 601, 644, 678, 701, 751, 759, 797, 840, 862, 877, 888, 894, 897, 922, 952, 1001, 1010, 1066, 1103, 1112, 1124, 1197, 1234, 1276, 1301, 1332, 1378, 1419, 1451, 1483, 1545, 1571, 1617, 1633, 1749, 3154, 3194, 3206, 3257, 3260, 3264, 3636
Zero-point energy: 395 kJ/mol
Entropy at 298.15 K (vibrations below 60 cm^-1 counted as 60): 451.4 J/(mol K)
Rotational constants (GHz): 2.395, 0.256, 0.232

21
C9H7N3OS
O -1.83 0.42 -0.55
C -0.89 -0.31 -0.30
N 0.33 0.14 0.15
C 0.69 1.47 0.37
C -0.08 2.58 0.11
C 0.50 3.81 0.40
N 1.71 3.99 0.92
N 2.45 2.91 1.18
C 1.96 1.71 0.92
C -0.98 -1.78 -0.46
C 0.08 -2.74 -0.44
C -0.37 -4.01 -0.62
S -2.07 -4.07 -0.80
C -2.20 -2.38 -0.65
H 1.00 -0.55 0.40
H -1.07 2.50 -0.31
H -0.05 4.73 0.22
H 2.62 0.88 1.16
H 1.13 -2.51 -0.34
H 0.21 -4.92 -0.66
H -3.15 -1.88 -0.70

## O=C(Nc1ccnnc1)c1cocn1, C8H6N4O2

Frequencies (harmonic, cm-1): 47, 48, 90, 96, 195, 212, 258, 301, 340, 387, 505, 530, 604, 614, 648, 664, 677, 760, 769, 831, 847, 870, 878, 895, 926, 930, 986, 1001, 1012, 1066, 1092, 1113, 1139, 1177, 1199, 1250, 1301, 1316, 1332, 1350, 1388, 1483, 1558, 1563, 1619, 1622, 1649, 1761, 3164, 3196, 3260, 3290, 3316, 3575
Zero-point energy: 375 kJ/mol
Entropy at 298.15 K (vibrations below 60 cm^-1 counted as 60): 436.9 J/(mol K)
Rotational constants (GHz): 2.475, 0.323, 0.286

20
C8H6N4O2
O -0.79 1.74 -0.44
C 0.16 1.00 -0.25
N 0.08 -0.32 0.08
C -1.08 -1.07 0.26
C -2.37 -0.60 0.14
C -3.38 -1.53 0.37
N -3.20 -2.81 0.68
N -1.95 -3.26 0.79
C -0.93 -2.43 0.59
C 1.56 1.47 -0.36
C 1.99 2.71 -0.66
O 3.35 2.69 -0.65
C 3.67 1.42 -0.33
N 2.65 0.64 -0.15
H 0.97 -0.79 0.20
H -2.58 0.42 -0.11
H -4.42 -1.23 0.29
H 0.05 -2.87 0.70
H 1.50 3.64 -0.89
H 4.71 1.18 -0.26

## O=C(Nc1ccnnc1)n1ccnn1, C7H6N6O

Frequencies (harmonic, cm-1): 45, 49, 96, 101, 168, 226, 242, 313, 352, 385, 511, 526, 615, 624, 655, 678, 705, 757, 761, 809, 860, 875, 897, 897, 926, 958, 999, 1007, 1019, 1064, 1069, 1118, 1120, 1186, 1202, 1224, 1297, 1306, 1330, 1349, 1394, 1475, 1488, 1530, 1576, 1624, 1634, 1815, 3166, 3197, 3257, 3288, 3309, 3553
Zero-point energy: 375 kJ/mol
Entropy at 298.15 K (vibrations below 60 cm^-1 counted as 60): 435.8 J/(mol K)
Rotational constants (GHz): 2.474, 0.339, 0.298

20
C7H6N6O
O 0.26 -1.83 -0.10
C -0.36 -0.82 -0.31
N -0.04 0.45 0.03
C 1.10 0.85 0.73
C 2.10 0.01 1.17
C 3.15 0.63 1.85
N 3.25 1.94 2.09
N 2.27 2.73 1.65
C 1.24 2.21 1.00
N -1.60 -0.88 -1.02
C -2.21 -1.98 -1.50
C -3.35 -1.50 -2.08
N -3.38 -0.14 -1.92
N -2.33 0.23 -1.28
H -0.71 1.15 -0.25
H 2.08 -1.05 1.01
H 3.98 0.04 2.23
H 0.49 2.92 0.68
H -1.79 -2.96 -1.39
H -4.14 -2.02 -2.59